Bond lengths and angles (calculated, gas phase, atoms numbered as in the SMILES, hydrogens last):

NC(=O)c1nccc(C2CC2)n1:

bond	length (Å)
N1-C2	1.352
C2=O3	1.212
C2-C4	1.519
C4:N5	1.335
N5:C6	1.336
C6:C7	1.382
C7:C8	1.395
C8-C9	1.471
C9-C10	1.513
C10-C11	1.488
C8:N12	1.337
N12:C4	1.326
C11-C9	1.513

angle	value (degrees)
N1-C2-O3	124.5
N1-C2-C4	113.2
O3-C2-C4	122.2
C2-C4-N5	116.7
C2-C4-N12	116.3
N5-C4-N12	127.0
C4-N5-C6	115.6
N5-C6-C7	122.3
C6-C7-C8	117.4
C7-C8-C9	121.8
C7-C8-N12	120.7
C9-C8-N12	117.5
C8-C9-C10	118.3
C8-C9-C11	118.4

O=C(O)c1ncns1:

bond	length (Å)
O1=C2	1.198
C2-O3	1.334
C2-C4	1.491
C4:N5	1.312
N5:C6	1.362
C6:N7	1.315
N7:S8	1.643
S8:C4	1.698

angle	value (degrees)
O1-C2-O3	123.8
O1-C2-C4	122.6
O3-C2-C4	113.6
C2-C4-N5	122.7
C2-C4-S8	124.7
N5-C4-S8	112.6
C4-N5-C6	107.9
N5-C6-N7	119.2
C6-N7-S8	108.0
N7-S8-C4	92.3

C=C[C@@H](CCl)O/C=C\CF:

bond	length (Å)
C1=C2	1.331
C2-C3	1.498
C3-C4	1.513
C4-Cl5	1.779
C3-O6	1.425
O6-C7	1.360
C7=C8	1.332
C8-C9	1.486
C9-F10	1.396

angle	value (degrees)
C1-C2-C3	123.1
C2-C3-C4	110.7
C2-C3-O6	110.7
C4-C3-O6	106.5
C3-C4-Cl5	111.4
C3-O6-C7	114.6
O6-C7-C8	122.3
C7-C8-C9	123.8
C8-C9-F10	109.7